A distorted molecule, calculated positions (pm) and forces (nN, ±0.014). Atoms in the order of the SMILES, hydrogens last

N#Cc1ccc(CC[C@@H]([SiH3])Br)cc1

Energy above the relaxed shape: 244 zJ

atom x y z Fx Fy Fz
N1 264.1 161.3 463.5 1.360 0.109 3.300
C2 216.7 137.2 362.6 -2.532 1.021 -5.618
C3 162.0 131.9 225.0 3.216 -3.057 0.568
C4 52.7 201.9 180.1 0.446 2.131 8.250
C5 -3.6 185.4 62.6 4.398 -5.868 -6.617
C6 60.2 92.2 -30.1 -0.547 2.262 3.942
C7 0.5 77.1 -166.0 1.066 -2.921 1.271
C8 -119.9 -16.0 -159.3 1.803 -2.047 -4.116
C9 -93.5 -157.0 -107.3 0.425 0.977 2.907
Si10 -249.2 -257.4 -89.1 -1.452 -3.469 -2.696
Br11 34.7 -250.8 -218.2 -0.032 -0.156 0.022
C12 174.4 19.1 19.9 -4.608 0.111 -11.646
C13 227.4 41.3 134.8 0.756 2.603 9.114
H14 7.2 266.8 256.1 0.138 -0.004 -0.816
H15 -77.1 245.3 28.6 -4.085 2.737 -1.469
H16 -28.2 168.7 -209.4 -0.478 1.925 -0.540
H17 73.4 30.3 -229.2 0.715 -0.170 -0.907
H18 -191.4 29.4 -101.9 -3.226 1.661 2.839
H19 -164.6 -24.7 -261.5 0.585 0.035 1.036
H20 -50.0 -154.2 -2.0 -0.239 0.198 -2.143
H21 -309.0 -277.5 -235.3 0.858 0.489 2.360
H22 -212.1 -403.9 -43.1 -0.622 2.478 -0.267
H23 -357.0 -192.9 -6.5 0.933 -0.202 -0.129
H24 223.2 -40.1 -58.7 -0.191 -0.257 1.058
H25 310.9 -12.6 170.6 1.311 -0.589 0.297